## Conformers, computed (isolated molecules, atoms numbered as in the SMILES, hydrogens last, machine-learned potential, ±0.004 eV)

### CC#CCC(=O)C(=O)COC(C)=O

conformer,shape,relative energy (eV)
1,C3-C4-C5-O6 0°; C4-C5-C7-O8 -8°; C5-C7-C9-O10 -178°; C7-C9-O10-C11 72°; C9-O10-C11-C12 -175°,0.000
2,C3-C4-C5-O6 107°; C4-C5-C7-O8 -11°; C5-C7-C9-O10 179°; C7-C9-O10-C11 -74°; C9-O10-C11-C12 176°,0.017
3,C3-C4-C5-O6 -107°; C4-C5-C7-O8 11°; C5-C7-C9-O10 -179°; C7-C9-O10-C11 74°; C9-O10-C11-C12 -175°,0.017
4,C3-C4-C5-O6 107°; C4-C5-C7-O8 -12°; C5-C7-C9-O10 178°; C7-C9-O10-C11 -74°; C9-O10-C11-C12 175°,0.017
5,C3-C4-C5-O6 -1°; C4-C5-C7-O8 37°; C5-C7-C9-O10 28°; C7-C9-O10-C11 49°; C9-O10-C11-C12 179°,0.028

### CC#CCC(=O)C(=O)COc1ccccc1

conformer,shape,relative energy (eV)
1,C3-C4-C5-O6 -121°; C4-C5-C7-O8 40°; C5-C7-C9-O10 57°; C7-C9-O10-C11 80°; C9-O10-C11-C12 174°,0.000
2,C3-C4-C5-O6 116°; C4-C5-C7-O8 -28°; C5-C7-C9-O10 -177°; C7-C9-O10-C11 75°; C9-O10-C11-C12 -2°,0.036
3,C3-C4-C5-O6 1°; C4-C5-C7-O8 2°; C5-C7-C9-O10 178°; C7-C9-O10-C11 77°; C9-O10-C11-C12 178°,0.068
4,C3-C4-C5-O6 -115°; C4-C5-C7-O8 29°; C5-C7-C9-O10 -176°; C7-C9-O10-C11 76°; C9-O10-C11-C12 -180°,0.072